Calculated conformers (isolated molecules, atoms numbered as in the SMILES, hydrogens last, from a machine-learned potential, ±0.004 eV)

COC(=O)c1ccccc1OC:

| conformer | shape | relative energy (eV) |
| --- | --- | --- |
| 1 | C1-O2-C3-O4 -1°; O2-C3-C5-C6 152°; C9-C10-O11-C12 0° | 0.000 |
| 2 | C1-O2-C3-O4 1°; O2-C3-C5-C6 30°; C9-C10-O11-C12 2° | 0.012 |
| 3 | C1-O2-C3-O4 1°; O2-C3-C5-C6 30°; C9-C10-O11-C12 88° | 0.058 |
| 4 | C1-O2-C3-O4 -3°; O2-C3-C5-C6 147°; C9-C10-O11-C12 -78° | 0.074 |

O[C@@H](C1CCCCC1)[C@@H]1CCN1:

| conformer | shape | relative energy (eV) |
| --- | --- | --- |
| 1 | H13-O1-C2-C3 -86°; O1-C2-C3-C4 -51°; O1-C2-C9-C10 55°; C2 on C3 equatorial; hydrogen bond O1-H···N12 2.12 Å | 0.000 |
| 2 | H13-O1-C2-C3 -176°; O1-C2-C3-C4 -60°; O1-C2-C9-C10 147°; C2 on C3 equatorial; hydrogen bond O1-H···N12 2.22 Å | 0.029 |
| 3 | H13-O1-C2-C3 -180°; O1-C2-C3-C4 -178°; O1-C2-C9-C10 149°; C2 on C3 equatorial; hydrogen bond O1-H···N12 2.26 Å | 0.069 |
| 4 | H13-O1-C2-C3 -86°; O1-C2-C3-C4 -180°; O1-C2-C9-C10 55°; hydrogen bond O1-H···N12 2.14 Å | 0.225 |
| 5 | H13-O1-C2-C3 -97°; O1-C2-C3-C4 -63°; O1-C2-C9-C10 65°; hydrogen bond O1-H···N12 2.06 Å | 0.259 |

O[C@@H](C1CCCCC1)[C@H]1CCN1:

| conformer | shape | relative energy (eV) |
| --- | --- | --- |
| 1 | H13-O1-C2-C3 60°; O1-C2-C3-C4 -60°; O1-C2-C9-C10 -54°; C2 on C3 equatorial | 0.000 |
| 2 | H13-O1-C2-C3 65°; O1-C2-C3-C4 177°; O1-C2-C9-C10 -58°; C2 on C3 equatorial; hydrogen bond N12-H···O1 2.27 Å | 0.011 |
| 3 | H13-O1-C2-C3 -57°; O1-C2-C3-C4 174°; O1-C2-C9-C10 54°; C2 on C3 equatorial | 0.042 |
| 4 | H13-O1-C2-C3 -59°; O1-C2-C3-C4 -165°; O1-C2-C9-C10 -44°; C2 on C3 equatorial | 0.054 |

C=C(C)c1ccc(SC)s1:

| conformer | shape | relative energy (eV) |
| --- | --- | --- |
| 1 | C1-C2-C4-C5 -178°; C6-C7-S8-C9 103° | 0.000 |
| 2 | C1-C2-C4-C5 25°; C6-C7-S8-C9 -99° | 0.045 |
| 3 | C1-C2-C4-C5 22°; C6-C7-S8-C9 98° | 0.046 |

CSCc1cnoc1:

| conformer | shape | relative energy (eV) |
| --- | --- | --- |
| 1 | C1-S2-C3-C4 -63°; S2-C3-C4-C5 -64° | 0.000 |
| 2 | C1-S2-C3-C4 172°; S2-C3-C4-C5 -72° | 0.054 |

C[S@@](=O)N[C@@H](C(=O)O)C(F)F:

| conformer | shape | relative energy (eV) |
| --- | --- | --- |
| 1 | C1-S2-N4-C5 178°; S2-N4-C5-C6 87°; N4-C5-C6-O7 148°; C5-C6-O8-H17 -7°; N4-C5-C9-F10 -52°; hydrogen bond O8-H···O3 1.74 Å | 0.000 |
| 2 | C1-S2-N4-C5 -75°; S2-N4-C5-C6 162°; N4-C5-C6-O7 35°; C5-C6-O8-H17 -177°; N4-C5-C9-F10 -57° | 0.113 |
| 3 | C1-S2-N4-C5 115°; S2-N4-C5-C6 135°; N4-C5-C6-O7 165°; C5-C6-O8-H17 3°; N4-C5-C9-F10 65° | 0.176 |
| 4 | C1-S2-N4-C5 179°; S2-N4-C5-C6 104°; N4-C5-C6-O7 141°; C5-C6-O8-H17 -2°; N4-C5-C9-F10 -47°; hydrogen bond O8-H···O3 1.82 Å | 0.179 |